Isomers, computed (gas phase, 298.15 K)

**C10H12BrCl2NO4 (±0.3 kcal/mol)**

{"isomer": "COC(=O)[C@@]1(NC(C)=O)CO[C@H](Cl)[C@@]1(Cl)/C=C/Br", "relative_enthalpy_kcal_per_mol": 0.0}
{"isomer": "COC(=O)[C@@]1(NC(C)=O)CO[C@@H](Cl)[C@@]1(Cl)/C=C\\Br", "relative_enthalpy_kcal_per_mol": 2.6}
{"isomer": "COC(=O)[C@@]1(NC(C)=O)CO[C@@H](Cl)[C@]1(Cl)/C=C/Br", "relative_enthalpy_kcal_per_mol": 2.4}
{"isomer": "COC(=O)[C@@]1(NC(C)=O)CO[C@H](Cl)[C@@]1(Cl)/C=C\\Br", "relative_enthalpy_kcal_per_mol": 4.1}

**C8H12O4 (±0.5 kcal/mol)**

{"isomer": "O=C(O)[C@@H]1CCC[C@@H](C(=O)O)C1", "relative_enthalpy_kcal_per_mol": 0.0}
{"isomer": "COC(=O)[C@@H]1CC[C@H](C(=O)O)C1", "relative_enthalpy_kcal_per_mol": 14.6}
{"isomer": "COC(=O)[C@@H]1CCC[C@H]1C(=O)O", "relative_enthalpy_kcal_per_mol": 14.9}

**C11H17F3O2 (±0.7 kcal/mol)**

{"isomer": "OCC[C@@H]1CC[C@@]2(OC(F)(F)F)CC[C@H]2C1", "relative_enthalpy_kcal_per_mol": 14.2}
{"isomer": "C[C@@H]1C[C@@H]2CCC[C@@H](OC(F)(F)F)C[C@@H]2O1", "relative_enthalpy_kcal_per_mol": 0.0}

**C6H9F2NO3 (±0.5 kcal/mol)**

{"isomer": "CC(=O)OCN(C=O)CC(F)F", "relative_enthalpy_kcal_per_mol": 15.2}
{"isomer": "CC(=O)NC[C@@H](C(=O)O)C(F)F", "relative_enthalpy_kcal_per_mol": 0.0}
{"isomer": "O=C(O)N1COCC[C@@H]1C(F)F", "relative_enthalpy_kcal_per_mol": 16.5}

**C10H13NOS (±0.6 kcal/mol)**

{"isomer": "c1nc2c(s1)O[C@@H]1CCCC[C@H]1C2", "relative_enthalpy_kcal_per_mol": 0.3}
{"isomer": "C=C[C@@H](NC(C)=O)S/C=C\\C#CC", "relative_enthalpy_kcal_per_mol": 52.4}
{"isomer": "Cc1ccc([C@@H]2C[N@@]2[S@](C)=O)cc1", "relative_enthalpy_kcal_per_mol": 34.3}
{"isomer": "Cc1ccc(CC(=S)OCN)cc1", "relative_enthalpy_kcal_per_mol": 2.2}
{"isomer": "OCCc1ccnc2c1CSCC2", "relative_enthalpy_kcal_per_mol": 0.0}
{"isomer": "COc1ccc(C(=S)CCN)cc1", "relative_enthalpy_kcal_per_mol": 20.3}
{"isomer": "Cc1ccc(COC(=N)CS)cc1", "relative_enthalpy_kcal_per_mol": 6.8}
{"isomer": "Cc1ccc([C@@H]2N[C@H]2[S@@](C)=O)cc1", "relative_enthalpy_kcal_per_mol": 35.9}

**C5H11PS (±0.3 kcal/mol)**

{"isomer": "CP(C)/C=C/CS", "relative_enthalpy_kcal_per_mol": 0.0}
{"isomer": "CS/C=C/P(C)C", "relative_enthalpy_kcal_per_mol": 0.6}
{"isomer": "CP(C)[C@@H]1C[C@H]1S", "relative_enthalpy_kcal_per_mol": 5.8}

**C5H9BrN2O2S (±0.2 kcal/mol)**

{"isomer": "CN(C)[C@@H]1CS[C@@]1(Br)[N+](=O)[O-]", "relative_enthalpy_kcal_per_mol": 0.0}
{"isomer": "CN(C)[C@@H]1CS[C@]1(Br)[N+](=O)[O-]", "relative_enthalpy_kcal_per_mol": 0.9}

**C3H7N3O (±0.3 kcal/mol)**

{"isomer": "COCCN=[N+]=[N-]", "relative_enthalpy_kcal_per_mol": 36.7}
{"isomer": "C[C@@H](CO)N=[N+]=[N-]", "relative_enthalpy_kcal_per_mol": 23.0}
{"isomer": "C/N=N/CC(N)=O", "relative_enthalpy_kcal_per_mol": 0.0}